## Electron affinities of radicals, calculated (isolated molecules, 298.15 K, machine-learned potential, ±1.8 kJ/mol)

radical	anion	electron affinity (kJ/mol)
CC(=N)B([O])O	CC(=N)B([O-])O	311
CC(=N)C([O])=O	CC(=N)C(=O)[O-]	377